## Computed geometry and vibrations (isolated molecules, Å, at the energy minimum)

### OB(O)c1cnc(CS[C@H]2CNCCc3[nH]ccc32)nn1, C12H16BN5O2S

Frequencies (harmonic, cm-1): 19, 35, 50, 57, 84, 101, 116, 135, 155, 166, 217, 226, 245, 273, 307, 329, 344, 356, 372, 401, 431, 450, 463, 475, 492, 506, 546, 576, 596, 635, 656, 672, 694, 696, 700, 705, 731, 743, 764, 816, 837, 864, 875, 881, 898, 916, 931, 979, 981, 1014, 1048, 1054, 1076, 1077, 1092, 1095, 1098, 1114, 1147, 1173, 1184, 1188, 1216, 1220, 1245, 1256, 1275, 1285, 1315, 1329, 1335, 1360, 1378, 1393, 1397, 1429, 1443, 1447, 1464, 1474, 1478, 1484, 1500, 1506, 1508, 1513, 1546, 1607, 1615, 2972, 3003, 3017, 3025, 3059, 3080, 3083, 3088, 3150, 3181, 3250, 3269, 3558, 3675, 3766, 3859
Zero-point energy: 184.3 kcal/mol
Entropy at 298.15 K (vibrations below 60 cm^-1 counted as 60): 582.5 J/(mol K)
Rotational constants (GHz): 0.436, 0.260, 0.205

37
OB(O)c1cnc(CS[C@H]2CNCCc3[nH]ccc32)nn1 C12H16BN5O2S
C 1.91 2.10 1.57
H -2.13 -0.23 -2.62
C 0.73 -1.08 2.82
N -2.06 -2.78 -0.39
H -1.46 -1.58 1.25
O 1.80 4.53 -0.27
H 2.82 2.69 1.56
C 0.78 2.52 0.86
H -3.54 -1.86 -1.51
H 1.39 -1.11 3.68
C -1.15 -2.49 0.71
N -0.37 1.84 0.98
H 0.59 -3.25 -0.24
H -1.18 -3.33 1.41
N 0.35 0.36 -2.28
C -1.66 -1.08 -2.13
C 0.76 0.29 2.22
H -1.55 -1.87 -2.88
C -2.59 -1.59 -1.04
B 0.70 3.77 -0.09
H 2.27 1.27 -2.14
H 1.65 5.26 -0.87
H -1.13 3.39 -0.47
N 1.92 0.97 2.24
H -0.05 0.91 -3.02
C 1.76 -0.42 -0.77
C -0.31 -0.66 -1.64
H -2.79 -0.79 -0.32
N -0.39 0.72 1.68
H 2.64 -0.55 -0.16
C 1.60 0.51 -1.77
C 0.30 -2.32 0.26
H -2.82 -3.33 -0.04
S 1.42 -2.34 1.70
C 0.55 -1.16 -0.68
H -0.28 -1.34 3.12
O -0.47 4.04 -0.73

### C1=C[C@H](c2ccccc2)CO1, C10H10O

Frequencies (harmonic, cm-1): 32, 87, 122, 215, 295, 327, 409, 438, 535, 608, 626, 710, 731, 757, 775, 786, 847, 859, 913, 928, 947, 965, 988, 1005, 1007, 1020, 1050, 1070, 1090, 1110, 1170, 1173, 1201, 1224, 1240, 1265, 1301, 1330, 1348, 1380, 1405, 1490, 1513, 1532, 1633, 1653, 1661, 3051, 3068, 3132, 3168, 3171, 3186, 3194, 3207, 3239, 3262
Zero-point energy: 109.3 kcal/mol
Entropy at 298.15 K (vibrations below 60 cm^-1 counted as 60): 389.0 J/(mol K)
Rotational constants (GHz): 2.859, 0.721, 0.664

21
C1=C[C@H](c2ccccc2)CO1 C10H10O
H 0.21 3.85 0.01
C -1.13 0.76 -0.17
H -1.95 1.60 -2.01
C -0.22 -0.40 0.15
C 2.00 -1.37 0.21
H -2.16 0.45 -0.00
H -1.79 -1.67 0.86
O -0.18 2.52 -1.51
C 1.48 -2.54 0.75
H 2.14 -3.37 0.98
H -0.29 -3.55 1.41
H -0.86 2.10 1.69
C -0.98 1.31 -1.60
C -0.72 -1.58 0.68
H 3.06 -1.28 0.02
C 0.12 -2.65 0.99
C -0.77 2.00 0.62
H 1.57 0.61 -0.49
H -0.47 0.63 -2.28
C -0.22 2.89 -0.20
C 1.16 -0.30 -0.08

### CP(C)N(C(N)=O)[C@H]1CS[C@H](F)[C@@H]1C(=O)[C@H]1C[C@H]1CN, C12H21FN3O2PS

Frequencies (harmonic, cm-1): 24, 34, 46, 64, 74, 78, 85, 111, 116, 138, 177, 185, 194, 208, 213, 220, 224, 245, 258, 287, 302, 306, 321, 349, 366, 382, 394, 401, 450, 462, 491, 496, 532, 569, 616, 702, 705, 721, 725, 756, 762, 784, 791, 833, 835, 848, 854, 875, 878, 888, 899, 914, 920, 970, 970, 987, 995, 1052, 1064, 1071, 1088, 1096, 1116, 1120, 1127, 1133, 1138, 1176, 1200, 1220, 1244, 1256, 1266, 1288, 1316, 1325, 1339, 1352, 1359, 1369, 1396, 1399, 1425, 1438, 1443, 1454, 1459, 1474, 1476, 1492, 1494, 1497, 1609, 1671, 1733, 1752, 3029, 3037, 3048, 3084, 3091, 3102, 3115, 3116, 3118, 3123, 3130, 3142, 3143, 3154, 3156, 3178, 3241, 3504, 3582, 3593, 3725
Zero-point energy: 210.7 kcal/mol
Entropy at 298.15 K (vibrations below 60 cm^-1 counted as 60): 648.3 J/(mol K)
Rotational constants (GHz): 0.383, 0.217, 0.191

41
CP(C)N(C(N)=O)[C@H]1CS[C@H](F)[C@@H]1C(=O)[C@H]1C[C@H]1CN C12H21FN3O2PS
O -3.16 0.25 0.55
S -1.20 -3.22 -0.80
H 1.87 0.53 3.73
C -0.75 -0.60 -0.71
H -1.77 -0.34 -1.02
C -0.20 -1.63 3.80
N -1.24 -0.09 1.74
C -0.33 -1.82 -1.50
C 2.59 1.22 -2.79
C 1.17 1.59 -3.18
H 2.45 -0.81 -2.59
H 0.92 3.08 -1.59
C 0.16 0.58 -0.99
H -2.67 -2.11 0.75
N -2.82 1.52 2.38
H 0.25 -1.32 1.01
H -0.93 0.95 -2.84
F 1.06 -1.99 -1.38
H 1.34 1.48 2.32
C -1.62 -2.35 0.75
N 2.99 -0.14 -3.12
C 1.30 0.50 2.79
H -0.20 3.34 -3.02
C -0.03 1.24 -2.30
C -2.46 0.53 1.51
H 2.84 -0.33 -4.10
H -2.36 1.60 3.27
H -1.38 -2.99 1.59
H 0.96 1.50 -4.24
C -0.78 -1.07 0.75
C 0.44 2.67 -2.46
O 0.99 0.95 -0.18
H 3.26 1.91 -3.31
H 1.75 -0.23 2.12
H 0.37 -1.60 4.73
P -0.42 0.11 3.25
H -0.53 -1.75 -2.57
H 2.73 1.37 -1.73
H 0.35 -2.23 3.08
H -3.78 1.81 2.30
H -1.17 -2.08 4.00

### CP(C)N(C(N)=O)[C@H]1CS[C@H](F)[C@@H]1C(=O)[C@@H]1C[C@H]1CN, C12H21FN3O2PS

Frequencies (harmonic, cm-1): 16, 26, 44, 63, 68, 76, 80, 98, 117, 124, 153, 179, 184, 192, 199, 217, 222, 246, 257, 261, 284, 304, 321, 350, 357, 371, 387, 400, 449, 452, 481, 500, 533, 569, 613, 693, 703, 724, 734, 760, 784, 795, 825, 834, 834, 843, 849, 878, 884, 910, 914, 916, 924, 971, 975, 994, 995, 1051, 1070, 1072, 1080, 1103, 1114, 1118, 1125, 1145, 1174, 1178, 1201, 1207, 1233, 1245, 1265, 1287, 1299, 1317, 1325, 1339, 1352, 1357, 1377, 1400, 1424, 1440, 1453, 1455, 1458, 1474, 1476, 1494, 1500, 1518, 1609, 1656, 1732, 1759, 2967, 3029, 3038, 3073, 3084, 3090, 3101, 3114, 3116, 3123, 3130, 3140, 3154, 3156, 3174, 3181, 3241, 3503, 3583, 3592, 3726
Zero-point energy: 210.3 kcal/mol
Entropy at 298.15 K (vibrations below 60 cm^-1 counted as 60): 657.3 J/(mol K)
Rotational constants (GHz): 0.357, 0.200, 0.166

41
CP(C)N(C(N)=O)[C@H]1CS[C@H](F)[C@@H]1C(=O)[C@@H]1C[C@H]1CN C12H21FN3O2PS
C -2.52 3.51 -0.99
H 3.72 -1.84 1.66
F 0.88 1.49 2.62
H -2.51 4.38 -1.65
O -2.60 -1.19 -0.09
C -0.10 0.50 2.65
C 1.68 -1.42 0.90
H 0.56 1.90 -2.43
C 3.19 -1.31 0.88
H 3.58 -0.34 0.61
H -1.97 3.76 -0.09
C 2.59 -3.61 -0.14
S -1.65 1.16 3.29
H -0.70 2.01 0.59
C -0.39 0.02 1.24
N 3.79 -4.03 -0.87
H -2.81 0.13 -2.93
C -0.06 2.68 -2.00
P -1.79 2.11 -1.92
H 0.35 2.97 -1.04
H -0.93 -0.92 1.30
N -1.78 0.85 -0.73
N -2.77 -0.62 -2.26
H -2.89 2.28 1.55
C 2.50 -2.11 -0.17
H 2.44 -1.65 -1.15
H 0.27 -0.28 3.32
C 0.91 -0.22 0.49
H -3.17 0.52 1.53
O 1.30 0.54 -0.37
H -0.06 3.55 -2.67
H 1.73 -4.04 -0.64
H 3.86 -5.04 -0.88
H 1.23 -2.05 1.66
H 2.57 -3.94 0.90
C -2.42 1.30 1.65
H -3.38 -1.40 -2.37
C -1.29 1.10 0.63
H -3.56 3.29 -0.74
C -2.41 -0.36 -0.97
H 4.62 -3.68 -0.40

### N#C[C@H](O)C(=O)CC1CCC1, C8H11NO2

Frequencies (harmonic, cm-1): 14, 48, 85, 99, 135, 178, 233, 279, 311, 364, 409, 424, 458, 562, 587, 636, 716, 771, 792, 835, 902, 918, 939, 968, 971, 987, 1041, 1087, 1124, 1149, 1167, 1207, 1219, 1258, 1261, 1262, 1277, 1282, 1303, 1350, 1358, 1418, 1436, 1452, 1485, 1492, 1519, 1782, 2289, 3018, 3034, 3053, 3054, 3060, 3073, 3079, 3118, 3129, 3140, 3674
Zero-point energy: 113.3 kcal/mol
Entropy at 298.15 K (vibrations below 60 cm^-1 counted as 60): 439.8 J/(mol K)
Rotational constants (GHz): 2.137, 0.582, 0.518

22
N#C[C@H](O)C(=O)CC1CCC1 C8H11NO2
C 1.08 0.25 0.30
H -2.00 -2.69 0.40
H 1.34 0.18 1.36
C -2.78 -1.36 -1.00
O -3.42 -1.51 1.28
C -1.19 -0.73 0.76
H 0.33 2.35 0.72
H 0.14 1.77 -0.95
H 3.25 -0.14 -0.21
N -3.06 -1.11 -2.10
C 2.35 0.36 -0.56
H -0.20 -0.75 -1.11
H 0.48 -1.82 0.09
H -3.16 -0.77 1.85
H 2.83 2.25 0.45
H 2.50 2.51 -1.27
C 0.07 -0.81 -0.05
H 2.15 0.06 -1.59
O -1.35 0.00 1.70
C -2.37 -1.66 0.38
C 2.26 1.90 -0.41
C 0.76 1.72 -0.05

### O=C(O)CC(=O)C[C@H](O)C(=O)O, C6H8O6

Frequencies (harmonic, cm-1): 21, 36, 57, 68, 86, 142, 206, 263, 299, 350, 413, 448, 494, 512, 536, 551, 624, 635, 660, 727, 780, 781, 803, 866, 893, 933, 969, 1047, 1108, 1164, 1165, 1223, 1233, 1234, 1279, 1308, 1336, 1397, 1410, 1415, 1448, 1450, 1461, 1756, 1813, 1834, 3056, 3070, 3084, 3131, 3142, 3673, 3690, 3766
Zero-point energy: 94.1 kcal/mol
Entropy at 298.15 K (vibrations below 60 cm^-1 counted as 60): 460.6 J/(mol K)
Rotational constants (GHz): 1.944, 0.497, 0.461

20
O=C(O)CC(=O)C[C@H](O)C(=O)O C6H8O6
C 1.91 -0.26 -0.18
H 2.75 -0.04 0.48
O 0.88 -2.20 0.82
H 0.51 0.39 1.32
C -2.26 1.31 0.85
H -1.76 -0.75 0.87
H 1.54 0.08 -2.03
O 2.34 0.03 -1.50
C 1.61 -1.76 -0.03
O -0.41 -0.02 -1.75
O -3.46 1.17 1.43
C -0.51 0.19 -0.56
H -3.67 2.01 1.85
C 0.70 0.56 0.26
H -2.61 -0.23 -0.58
H 2.70 -1.93 -1.52
O 2.26 -2.53 -0.90
C -1.84 0.05 0.14
O -1.61 2.33 0.90
H 0.91 1.62 0.12